## Isomers (calculated, gas phase, 298.15 K, machine-learned potential, ±0.9 kJ/mol)

### C15H23NO4

isomer                                  relative enthalpy (kJ/mol)
CCO[C@@H]1OCCC[C@@H]1Cc1ccc(C)c(NO)c1O  8
CCO[C@@H]1OCCC[C@H]1Cc1ccc(C)c(NO)c1O   0

### C8H15NO2S

isomer                         relative enthalpy (kJ/mol)
CCO[C@@H]1CCC[C@H](/C=N\O)S1   8
CCO[C@@H]1CCC[C@@H](/C=N\O)S1  4
CCO[C@@H]1CCC[C@@H](/C=N/O)S1  0
CCO[C@@H]1CCC[C@H](/C=N/O)S1   0

### C7H13NS

isomer                   relative enthalpy (kJ/mol)
C1C[C@@H]2CCS[C@H]2CN1   4
C1C[C@@H]2CCS[C@@H]2CN1  0

### C3H8N2OS

isomer             relative enthalpy (kJ/mol)
C/N=N\C[S@@](C)=O  31
C/N=N/C[S@@](C)=O  0